Geometry and vibrations (calculated, isolated molecules, Å, at the energy minimum):

CS[C@@H]1CCSCC[C@@H]1NN, C7H16N2S2:

27
C7H16N2S2
H -3.605 -0.755 -0.115
S 1.342 1.875 -1.958
H 1.223 2.286 1.133
C 0.129 2.384 -0.718
H -2.728 -2.002 0.474
H -0.515 2.048 1.290
H -0.175 -1.583 0.084
H 2.537 -1.598 1.748
H 1.589 0.117 0.255
S 0.688 -0.212 2.418
H 1.011 -2.517 1.725
C -0.423 -0.528 -0.111
C 0.945 0.108 -2.215
H 1.761 -0.493 -1.812
C 0.599 0.304 0.673
H -1.726 -0.278 1.400
H -1.176 0.356 -1.927
H 0.224 3.470 -0.691
C 1.589 -1.763 2.256
H 0.938 -0.034 -3.294
C 0.356 1.811 0.674
H -0.873 2.158 -1.070
N -2.691 -1.183 -0.126
N -1.760 -0.223 0.386
H -0.655 -1.290 -2.101
H 1.786 -2.119 3.264
C -0.390 -0.339 -1.640

Frequencies (harmonic, cm-1): 52, 55, 103, 117, 166, 169, 204, 215, 249, 260, 274, 312, 334, 369, 444, 482, 529, 607, 645, 709, 739, 759, 807, 848, 866, 901, 943, 971, 977, 985, 990, 1015, 1070, 1081, 1120, 1147, 1170, 1183, 1193, 1218, 1243, 1265, 1297, 1314, 1334, 1344, 1352, 1363, 1371, 1394, 1409, 1466, 1476, 1483, 1491, 1500, 1509, 1516, 1670, 2943, 3037, 3042, 3045, 3065, 3065, 3073, 3091, 3101, 3109, 3130, 3131, 3144, 3442, 3460, 3577
Zero-point energy: 619 kJ/mol
Entropy at 298.15 K (vibrations below 60 cm^-1 counted as 60): 468.1 J/(mol K)
Rotational constants (GHz): 1.004, 0.631, 0.505

CS[C@@H]1CCSCC[C@H]1NN, C7H16N2S2:

27
C7H16N2S2
H -1.784 2.329 1.931
C 0.923 -0.030 -0.670
C -1.141 1.494 1.652
N 2.597 -1.588 -1.301
C -2.972 -1.197 -1.042
S -1.438 -0.643 -1.802
H 2.832 0.501 0.019
H 1.157 -0.366 1.951
H -2.176 1.397 -0.198
H -3.496 -0.370 -0.566
H -0.607 2.155 -0.345
C -1.138 1.331 0.134
H 0.639 -1.991 -1.050
N 1.357 -1.428 -0.606
H -0.737 -0.757 0.460
H 1.728 1.864 -0.018
C -0.571 -0.015 -0.327
H -3.598 -1.594 -1.837
H 3.057 -2.402 -0.921
S 0.436 1.889 2.433
H 1.041 0.362 -1.692
H 2.452 0.758 2.306
H 2.434 -1.756 -2.289
C 1.534 0.634 1.734
C 1.810 0.808 0.243
H -1.559 0.596 2.112
H -2.780 -1.980 -0.312

Frequencies (harmonic, cm-1): 58, 82, 91, 133, 153, 169, 220, 235, 254, 254, 276, 290, 322, 391, 438, 454, 533, 570, 655, 710, 738, 761, 837, 848, 884, 901, 922, 947, 977, 984, 1015, 1031, 1044, 1065, 1123, 1149, 1164, 1174, 1210, 1222, 1250, 1260, 1296, 1314, 1322, 1334, 1359, 1368, 1371, 1393, 1404, 1470, 1472, 1476, 1485, 1490, 1499, 1525, 1671, 2945, 3018, 3030, 3040, 3042, 3055, 3057, 3088, 3094, 3103, 3107, 3125, 3145, 3448, 3465, 3581
Zero-point energy: 618 kJ/mol
Entropy at 298.15 K (vibrations below 60 cm^-1 counted as 60): 466.6 J/(mol K)
Rotational constants (GHz): 0.968, 0.661, 0.427

CS[C@@H]1CCc2ccc(C(F)(F)C(C)C)nc2C1, C14H19F2NS:

37
C14H19F2NS
H -1.482 2.232 2.365
F 3.307 -2.130 -0.910
C -4.132 1.091 2.592
H 0.560 3.563 1.535
C 1.611 -0.666 -0.214
H -3.526 1.108 3.496
H -4.026 0.133 2.090
H -1.692 3.245 -0.495
H 2.560 -4.426 -1.881
S -3.692 2.463 1.512
C 0.718 1.870 0.258
H -1.826 0.020 1.348
H 0.359 -2.862 -3.334
C -1.568 0.861 0.707
C 1.116 -2.916 -1.321
H 0.654 -1.261 -2.659
H 2.714 2.513 -0.191
C 2.046 1.665 -0.102
H 2.012 -2.268 -3.181
N 0.335 -0.496 0.123
C 1.584 -4.363 -1.401
C -1.323 3.331 0.531
C 2.511 0.383 -0.346
C 2.029 -2.106 -0.419
F 2.100 -2.701 0.811
H 3.535 0.194 -0.627
C -0.107 0.744 0.356
C 0.198 3.255 0.550
C 1.031 -2.282 -2.704
H 0.878 -4.942 -1.995
H -5.175 1.232 2.866
H -2.159 0.756 -0.208
H -1.654 4.294 0.918
H 1.656 -4.816 -0.415
C -1.909 2.194 1.358
H 0.622 3.958 -0.168
H 0.137 -2.868 -0.844

Frequencies (harmonic, cm-1): 22, 44, 58, 67, 76, 100, 133, 158, 174, 203, 210, 226, 234, 260, 265, 286, 295, 320, 347, 362, 398, 423, 443, 460, 493, 528, 549, 615, 620, 650, 708, 739, 747, 765, 799, 850, 881, 904, 915, 918, 941, 946, 976, 977, 983, 993, 1026, 1039, 1050, 1081, 1118, 1133, 1139, 1165, 1169, 1194, 1205, 1210, 1230, 1248, 1274, 1284, 1294, 1309, 1328, 1352, 1357, 1362, 1377, 1388, 1394, 1408, 1425, 1446, 1472, 1479, 1486, 1494, 1499, 1500, 1502, 1510, 1513, 1525, 1625, 1640, 3014, 3024, 3030, 3037, 3042, 3044, 3048, 3076, 3079, 3094, 3102, 3118, 3122, 3124, 3132, 3138, 3146, 3174, 3230
Zero-point energy: 808 kJ/mol
Entropy at 298.15 K (vibrations below 60 cm^-1 counted as 60): 575.9 J/(mol K)
Rotational constants (GHz): 0.722, 0.184, 0.162

CS[C@@H]1CN(C(=O)O)C[C@@H]1C, C7H13NO2S:

24
C7H13NO2S
C 0.596 0.154 -1.068
C -1.557 -0.290 -2.237
H 0.901 -1.554 2.807
O -0.978 0.430 -3.235
H 0.608 1.177 -1.435
H 2.391 2.450 1.015
O -2.677 -0.748 -2.321
S 0.232 1.444 1.371
H -1.570 -2.119 -0.258
C 0.146 -1.256 0.804
C 1.361 2.722 0.795
H 1.956 -0.033 0.629
H -1.911 -0.587 0.555
H 1.110 3.628 1.342
H 0.735 -2.069 0.371
H 1.325 -0.425 -1.643
H 1.246 2.914 -0.269
H -1.644 0.464 -3.929
C -1.152 -1.150 0.007
C 0.887 0.039 0.428
H -0.549 -2.486 2.427
N -0.736 -0.425 -1.184
H -0.667 -0.755 2.747
C -0.054 -1.526 2.283

Frequencies (harmonic, cm-1): 26, 66, 93, 131, 168, 180, 187, 195, 231, 249, 300, 366, 406, 489, 532, 576, 599, 672, 729, 749, 781, 850, 860, 935, 960, 976, 985, 992, 1043, 1085, 1104, 1145, 1178, 1196, 1233, 1247, 1264, 1282, 1296, 1339, 1356, 1362, 1377, 1408, 1425, 1477, 1490, 1496, 1502, 1506, 1519, 1529, 1796, 3020, 3024, 3041, 3042, 3043, 3070, 3108, 3117, 3122, 3125, 3129, 3146, 3816
Zero-point energy: 531 kJ/mol
Entropy at 298.15 K (vibrations below 60 cm^-1 counted as 60): 454.6 J/(mol K)
Rotational constants (GHz): 1.389, 0.686, 0.527

CS[C@@H]1CN(C(=O)c2cnc(Cl)nn2)[C@H](S(=O)(=O)NC(C)(C)C)S1, C12H18ClN5O3S3:

42
C12H18ClN5O3S3
H 0.345 0.719 -3.736
C -2.800 -1.006 0.012
H -1.778 0.060 3.758
H 2.174 -1.037 -3.833
N -3.711 -2.472 -1.599
H 2.434 2.313 -2.182
H 2.687 0.400 -0.268
C 2.161 -1.086 -2.744
H 1.473 -1.869 -2.436
C 2.729 1.344 -2.584
H 1.791 -0.125 4.342
Cl -4.232 -1.590 -3.988
C 2.047 0.923 4.225
C -0.446 0.651 0.770
H -0.134 -0.457 3.337
N -3.278 -0.167 -2.064
H -0.950 0.934 -0.149
N 1.782 0.249 -0.688
C -3.681 -1.388 -2.379
C -0.441 1.682 3.207
S 0.811 -0.574 0.307
H 3.163 -1.346 -2.401
S 0.286 2.093 1.577
C 0.341 0.641 -2.650
O -2.909 -1.477 2.297
C -0.934 0.244 3.101
N -1.362 0.069 1.717
N -2.818 0.017 -0.823
H -3.275 -3.095 0.322
H 2.819 1.187 4.945
C -3.269 -2.269 -0.375
H 2.410 1.101 3.216
O 0.089 -1.586 -0.407
H 3.733 1.107 -2.228
H 2.766 1.413 -3.670
H -0.394 -0.112 -2.374
C 1.737 0.263 -2.172
S 0.658 2.009 4.589
H 0.038 1.605 -2.242
O 1.571 -0.905 1.472
C -2.352 -0.824 1.432
H -1.281 2.356 3.368

Frequencies (harmonic, cm-1): 20, 24, 36, 42, 50, 52, 63, 75, 84, 112, 130, 148, 166, 175, 187, 200, 220, 231, 233, 257, 269, 285, 293, 299, 305, 321, 331, 346, 354, 362, 378, 402, 409, 417, 460, 475, 494, 496, 527, 548, 587, 622, 647, 651, 729, 737, 744, 763, 781, 811, 822, 852, 861, 894, 939, 943, 948, 969, 970, 981, 985, 1011, 1030, 1061, 1063, 1063, 1074, 1084, 1170, 1186, 1198, 1215, 1232, 1240, 1245, 1266, 1267, 1274, 1283, 1302, 1332, 1359, 1367, 1380, 1388, 1401, 1407, 1425, 1444, 1469, 1472, 1483, 1484, 1493, 1498, 1506, 1510, 1516, 1529, 1550, 1594, 1715, 3033, 3039, 3045, 3056, 3080, 3090, 3109, 3114, 3120, 3131, 3138, 3142, 3145, 3153, 3154, 3156, 3212, 3590
Zero-point energy: 829 kJ/mol
Entropy at 298.15 K (vibrations below 60 cm^-1 counted as 60): 715.8 J/(mol K)
Rotational constants (GHz): 0.270, 0.132, 0.102

CS[C@@H]1CN(C)C[C@@H](C#N)c2nnoc21, C9H12N4OS:

27
C9H12N4OS
S -1.890 0.773 1.139
C 0.651 -0.187 1.372
H -4.237 0.618 1.223
C 0.649 0.352 -1.799
H 1.333 -1.049 1.309
H -3.512 -0.778 2.038
H 2.420 2.577 0.787
N 1.138 0.939 0.585
N -1.470 -2.537 -2.027
N 1.944 0.148 -4.068
H -3.582 -0.714 0.259
H 2.321 -0.354 -0.623
C 1.706 0.555 -0.698
H 0.609 0.130 2.413
H 2.356 1.363 -1.029
C -0.754 -0.644 0.992
H -1.071 -1.408 1.702
H 3.014 1.113 1.597
N -0.697 -1.679 -2.515
O -1.583 -2.272 -0.617
C -0.813 -1.210 -0.377
C 2.116 1.700 1.355
C -3.450 -0.130 1.167
C 1.343 0.216 -3.084
H 1.660 2.035 2.283
C -0.243 -0.819 -1.544
H 0.043 1.261 -1.841

Frequencies (harmonic, cm-1): 24, 68, 88, 108, 114, 124, 166, 182, 216, 237, 258, 270, 319, 332, 370, 399, 421, 475, 487, 548, 591, 627, 682, 695, 732, 744, 766, 784, 882, 975, 982, 983, 995, 1010, 1019, 1036, 1078, 1107, 1154, 1172, 1186, 1202, 1224, 1249, 1271, 1316, 1319, 1340, 1364, 1370, 1396, 1420, 1430, 1438, 1465, 1477, 1482, 1490, 1502, 1508, 1515, 1664, 2301, 2949, 2960, 2966, 3045, 3046, 3073, 3091, 3099, 3104, 3137, 3138, 3149
Zero-point energy: 556 kJ/mol
Entropy at 298.15 K (vibrations below 60 cm^-1 counted as 60): 500.6 J/(mol K)
Rotational constants (GHz): 0.670, 0.527, 0.342